Calculated electron affinities of radicals (isolated molecules, 298.15 K, ±0.4 kcal/mol):

| radical | anion | electron affinity (kcal/mol) |
| --- | --- | --- |
| C=C[CH]S(=O)(=O)NCC | C=C[CH-]S(=O)(=O)NCC | 46.5 |
| C=CCS(=O)(=O)[N]CC | C=CCS(=O)(=O)[N-]CC | 68.2 |
| [O]CC1CN1 | [O-]CC1CN1 | 51.9 |
| OCC1C[N]1 | OCC1C[N-]1 | 33.1 |
| FC(F)C1CCC[N]C1 | FC(F)C1CCC[N-]C1 | 27.0 |
| [C]#CCSCF | [C-]#CCSCF | 78.6 |